## Calculated enthalpies of isomers of C11H8O2 (gas phase, 298.15 K, ±0.02 eV)

isomer: ΔH relative to the lowest isomer listed (eV)
- C#Cc1cc2ccc(OC)cc2o1: 3.449
- C#Cc1ccc2cc(OC)oc2c1: 3.333
- C#Cc1cc2ccc(CO)cc2o1: 3.179
- CC#CC(=O)C(=O)c1ccccc1: 3.105
- C#Cc1ccc2cc(CO)oc2c1: 3.080
- C=Cc1ccc2cc(C=O)oc2c1: 2.014
- C=Cc1cc2ccc(C=O)cc2o1: 1.796
- O=Cc1ccc(-c2ccco2)cc1: 1.676
- O=Cc1ccc(-c2ccccc2)o1: 1.668
- O=Cc1cccc2ccc(O)cc12: 0.854
- O=C(O)c1cccc2ccccc12: 0.133
- O=C(O)c1ccc2ccccc2c1: 0.000